## Electron affinities of radicals (calculated, isolated molecules, 298.15 K, from a machine-learned potential, ±2 kJ/mol)

radical: anion, electron affinity (kJ/mol)
- [CH2]C(=O)NC=CCOC=C: C=COCC=CNC([CH2-])=O, 192
- C=COCC=C[N]C(C)=O: C=COCC=C[N-]C(C)=O, 254